Tautomers, computed (gas phase, 298.15 K, ±0.5 kcal/mol):

| tautomer A | tautomer B | ΔH (A to B) (kcal/mol) | ΔG (A to B) (kcal/mol) | B at equilibrium (%) |
| --- | --- | --- | --- | --- |
| O=[N+]([O-])C1CCN(Cl)CC1 | [O-][N+](O)=C1CCN(Cl)CC1 | 11.5 | 11.5 | <1 |
| O=[N+]([O-])C1CCN(F)CC1 | [O-][N+](O)=C1CCN(F)CC1 | 10.9 | 10.7 | <1 |
| O=[N+]([O-])C1CCN(O)CC1 | [O-][N+](O)=C1CCN(O)CC1 | 11.8 | 11.7 | <1 |
| C#CN1CCN(C(C)=O)CC1 | C#CN1CCN(C(=C)O)CC1 | 23.1 | 23.5 | <1 |